## Bond lengths and angles of C[C@H](CC(F)(F)F)[C@H]1C[C@@H](F)[C@H](N)C[C@H]1N(C)N, calculated (isolated molecules, atoms numbered as in the SMILES, hydrogens last)

| bond | length (Å) |
| --- | --- |
| C1-C2 | 1.530 |
| C2-C3 | 1.539 |
| C3-C4 | 1.506 |
| C4-F5 | 1.342 |
| C4-F6 | 1.344 |
| C4-F7 | 1.340 |
| C2-C8 | 1.549 |
| C8-C9 | 1.541 |
| C9-C10 | 1.514 |
| C10-F11 | 1.403 |
| C10-C12 | 1.522 |
| C12-N13 | 1.465 |
| C12-C14 | 1.525 |
| C14-C15 | 1.526 |
| C15-N16 | 1.471 |
| N16-C17 | 1.456 |
| N16-N18 | 1.433 |
| C15-C8 | 1.548 |

| angle | value (degrees) |
| --- | --- |
| C1-C2-C3 | 110.5 |
| C1-C2-C8 | 114.2 |
| C3-C2-C8 | 113.8 |
| C2-C3-C4 | 118.4 |
| C3-C4-F5 | 110.2 |
| C3-C4-F6 | 113.3 |
| C3-C4-F7 | 113.4 |
| F5-C4-F6 | 106.5 |
| F5-C4-F7 | 106.6 |
| F6-C4-F7 | 106.5 |
| C2-C8-C9 | 113.4 |
| C2-C8-C15 | 115.8 |
| C9-C8-C15 | 104.7 |
| C8-C9-C10 | 114.6 |